Molecules relaxed and distorted: computed positions (Å); atoms in the order of the SMILES, hydrogens last

## Nc1ccc(CS(N)(=O)=O)cc1

Relaxed:
22
positions
N -2.678 -0.686 2.571
C -1.602 -0.270 1.787
C -0.403 -0.984 1.790
C 0.646 -0.598 0.967
C 0.530 0.505 0.124
C 1.661 0.900 -0.773
S 1.430 0.375 -2.458
N 1.282 -1.256 -2.308
O 2.650 0.613 -3.163
O 0.192 0.920 -2.917
C -0.673 1.212 0.120
C -1.726 0.832 0.937
H -3.332 0.043 2.799
H -2.418 -1.214 3.387
H -0.292 -1.843 2.439
H 1.568 -1.164 0.979
H 2.609 0.470 -0.454
H 1.772 1.982 -0.853
H 0.324 -1.558 -2.398
H 1.905 -1.724 -2.952
H -0.790 2.059 -0.542
H -2.654 1.389 0.917

10896 meV higher:
22
positions
N -2.424 -0.630 2.537
C -1.616 -0.371 1.647
C -0.308 -0.825 1.994
C 0.627 -0.582 0.996
C 0.490 0.574 0.065
C 1.615 0.895 -0.697
S 1.453 0.280 -2.381
N 1.272 -1.286 -2.413
O 2.753 0.651 -2.971
O 0.321 1.116 -2.738
C -0.481 1.084 0.002
C -1.850 0.670 0.946
H -3.479 0.080 2.720
H -2.436 -1.180 3.444
H -0.271 -1.657 2.399
H 1.619 -1.217 0.927
H 2.624 0.526 -0.376
H 1.791 2.011 -0.936
H 0.379 -1.483 -2.329
H 1.981 -1.936 -3.016
H -0.659 2.117 -0.634
H -2.913 1.437 0.742

## COCc1ccc(Cl)[nH]1

Relaxed:
17
positions
C -1.236 -1.792 -1.036
O -1.748 -0.475 -1.090
C -0.731 0.486 -1.303
C 0.197 0.601 -0.142
C 1.567 0.596 -0.055
C 1.922 0.750 1.317
C 0.743 0.832 2.008
Cl 0.449 0.997 3.681
N -0.299 0.755 1.130
H -0.529 -1.915 -0.212
H -2.083 -2.455 -0.893
H -0.730 -2.048 -1.972
H -0.144 0.245 -2.196
H -1.256 1.424 -1.480
H 2.243 0.498 -0.886
H 2.906 0.791 1.746
H -1.269 0.712 1.382

944 meV higher:
17
positions
C -1.283 -1.795 -1.069
O -1.733 -0.481 -1.051
C -0.759 0.462 -1.281
C 0.168 0.618 -0.090
C 1.601 0.597 -0.028
C 1.900 0.805 1.322
C 0.778 0.823 2.054
Cl 0.412 0.934 3.649
N -0.294 0.758 1.102
H -0.479 -1.855 -0.241
H -2.041 -2.395 -0.877
H -0.801 -2.138 -1.967
H -0.134 0.264 -2.191
H -1.196 1.406 -1.377
H 2.310 0.496 -0.848
H 2.888 0.801 1.787
H -1.279 0.634 1.381

## C=C(C)[C@@H](O)CB(O)O

Relaxed:
20
positions
C -0.678 -0.598 -1.806
C 0.153 0.226 -1.166
C 1.583 0.404 -1.582
C -0.274 1.039 0.033
O -1.692 1.057 0.213
C 0.328 0.513 1.334
B -0.193 -0.918 1.772
O -1.483 -1.314 1.604
O 0.684 -1.769 2.377
H -0.341 -1.165 -2.663
H -1.698 -0.746 -1.482
H 2.264 0.016 -0.824
H 1.783 -0.119 -2.515
H 1.821 1.460 -1.718
H 0.069 2.068 -0.129
H -2.092 1.320 -0.620
H 0.078 1.223 2.128
H 1.415 0.510 1.261
H -1.974 -0.620 1.147
H 0.250 -2.585 2.635

4581 meV higher:
20
positions
C -0.610 -0.711 -1.646
C 0.418 0.229 -1.164
C 1.706 0.237 -1.435
C -0.271 1.045 0.092
O -1.617 0.961 0.173
C 0.267 0.621 1.316
B -0.235 -0.835 1.861
O -1.445 -1.243 1.571
O 0.589 -1.801 2.231
H -0.365 -1.150 -2.790
H -1.693 -0.563 -1.424
H 2.331 -0.224 -0.815
H 1.851 -0.127 -2.363
H 1.821 1.356 -1.606
H 0.060 2.072 -0.062
H -2.196 1.445 -0.622
H 0.279 1.354 2.241
H 1.413 0.554 1.245
H -1.935 -0.721 1.046
H 0.258 -2.737 2.604

## CC(=O)O[C@@H]1COOO1

Relaxed:
15
positions
C -2.593 -0.502 0.198
C -1.181 -0.928 -0.048
O -0.818 -2.009 -0.418
O -0.321 0.098 0.207
C 1.040 -0.182 -0.067
C 1.871 0.938 0.530
O 1.781 1.917 -0.485
O 2.101 1.135 -1.621
O 1.289 -0.102 -1.442
H -2.689 -0.101 1.205
H -2.850 0.293 -0.499
H -3.255 -1.348 0.060
H 1.290 -1.184 0.273
H 1.429 1.349 1.432
H 2.904 0.625 0.678

218 meV higher:
15
positions
C -2.580 -0.513 0.213
C -1.167 -0.910 -0.061
O -0.835 -2.009 -0.422
O -0.294 0.087 0.269
C 1.032 -0.186 -0.094
C 1.864 0.952 0.518
O 1.803 1.903 -0.481
O 2.143 1.102 -1.632
O 1.248 -0.056 -1.443
H -2.690 -0.078 1.217
H -2.866 0.309 -0.558
H -3.255 -1.347 0.069
H 1.282 -1.187 0.265
H 1.476 1.363 1.422
H 2.907 0.628 0.684